# Conformers, computed (isolated molecules, atoms numbered as in the SMILES, hydrogens last, ±0.4 kJ/mol)

## CC/C=N\COC(C)=O

conformer: shape | relative energy (kJ/mol)
1: C1-C2-C3-N4 94°; C3-N4-C5-O6 -150°; N4-C5-O6-C7 78°; C5-O6-C7-C8 -174° | 0.0
2: C1-C2-C3-N4 80°; C3-N4-C5-O6 133°; N4-C5-O6-C7 -79°; C5-O6-C7-C8 175° | 1.4
3: C1-C2-C3-N4 100°; C3-N4-C5-O6 -180°; N4-C5-O6-C7 -81°; C5-O6-C7-C8 175° | 3.1

## C[Si](C)(C)[C@@H](O)[C@@H]1CNC[C@@H]1C(=O)Oc1ccsn1

1: C1-Si2-C5-O6 -178°; Si2-C5-O6-H30 -110°; Si2-C5-C7-C8 -71°; C10-C11-C12-O13 -13°; C11-C12-O14-C15 168°; hydrogen bond O6-H···N19 2.02 Å | 0.0
2: C1-Si2-C5-O6 -47°; Si2-C5-O6-H30 87°; Si2-C5-C7-C8 -56°; C10-C11-C12-O13 -172°; C11-C12-O14-C15 -170°; hydrogen bond O6-H···N9 2.04 Å | 9.4
3: C1-Si2-C5-O6 -44°; Si2-C5-O6-H30 87°; Si2-C5-C7-C8 -56°; C10-C11-C12-O13 -172°; C11-C12-O14-C15 -170°; hydrogen bond O6-H···N9 2.05 Å | 9.4
4: C1-Si2-C5-O6 -50°; Si2-C5-O6-H30 91°; Si2-C5-C7-C8 -61°; C10-C11-C12-O13 8°; C11-C12-O14-C15 176°; hydrogen bond O6-H···N9 2.00 Å | 13.0
5: C1-Si2-C5-O6 -172°; Si2-C5-O6-H30 64°; Si2-C5-C7-C8 -59°; C10-C11-C12-O13 -5°; C11-C12-O14-C15 174° | 14.2